Computed positions (Å), relaxed positions (Å), forces (kJ/mol/Å, ±0.9) and work on the way back, half of force times distance (kJ/mol), distorted molecules. Atoms in the order of the SMILES, hydrogens last

## COC/C(=N\Cc1cccs1)OC

26
positions, relaxed positions, forces, work
C -0.805 -0.347 2.024 -0.826 -0.312 1.991 -91.0 219.5 -26.4 5.2
O -0.784 -1.425 1.189 -0.817 -1.469 1.176 -136.0 -155.1 -136.8 6.5
C -1.835 -1.381 0.200 -1.779 -1.403 0.155 704.9 -115.6 -332.0 28.5
C -1.496 -0.265 -0.872 -1.522 -0.281 -0.838 -332.4 -216.6 369.0 12.3
N -0.449 -0.036 -1.442 -0.459 0.001 -1.461 233.1 72.6 -208.1 2.2
C 0.698 -0.910 -1.294 0.726 -0.821 -1.260 74.2 454.8 269.5 25.9
C 1.765 -0.136 -0.399 1.708 -0.128 -0.365 -98.9 -329.6 132.9 3.8
C 2.464 -0.709 0.694 2.425 -0.663 0.667 -48.3 237.5 -142.9 8.3
C 3.295 0.304 1.314 3.286 0.281 1.294 -88.9 -362.4 -68.3 5.3
C 3.226 1.440 0.657 3.196 1.519 0.726 199.1 473.8 179.4 21.9
S 2.082 1.495 -0.505 2.072 1.542 -0.568 -116.1 95.0 -230.3 10.1
O -2.629 0.465 -0.928 -2.638 0.458 -1.003 -15.7 50.5 -85.5 3.1
C -2.548 1.527 -1.857 -2.525 1.538 -1.927 25.9 -28.2 -249.4 8.9
H -0.073 -0.535 2.764 -0.085 -0.470 2.769 59.4 3.4 85.8 0.0
H -1.820 -0.205 2.479 -1.810 -0.167 2.444 76.3 2.7 -16.4 0.7
H -0.515 0.586 1.451 -0.555 0.579 1.419 -33.2 -61.9 69.9 -0.2
H -1.724 -2.354 -0.336 -1.749 -2.360 -0.365 -32.9 55.8 46.6 -0.4
H -2.752 -1.253 0.498 -2.783 -1.262 0.565 -467.5 75.1 220.9 14.3
H 1.184 -0.970 -2.173 1.174 -0.973 -2.244 107.3 -62.2 -314.4 10.7
H 0.511 -1.806 -0.854 0.518 -1.802 -0.828 -50.8 -254.9 116.7 0.8
H 2.346 -1.706 1.032 2.323 -1.694 0.973 -4.4 -67.0 11.6 -0.7
H 3.950 0.012 2.061 3.929 0.054 2.129 106.3 7.0 138.4 3.7
H 3.714 2.429 0.984 3.718 2.418 1.005 -68.2 -170.0 -67.6 0.1
H -1.757 2.191 -1.518 -1.756 2.236 -1.603 -8.2 24.9 -35.7 2.1
H -3.514 2.028 -1.978 -3.500 2.014 -1.936 18.2 -18.9 62.3 1.6
H -2.306 1.122 -2.940 -2.266 1.167 -2.917 -12.2 69.8 210.9 3.8

Sum of the work: 178.3 kJ/mol. Energy above the relaxed shape: 175.8 kJ/mol

## CN(C)[C@@H]1C=C[C@@H](CCO)C=C1

29
positions, relaxed positions, forces, work
C 0.347 -0.704 -2.784 0.333 -0.749 -2.791 56.8 -194.3 43.1 3.8
N 0.941 0.472 -2.295 0.936 0.466 -2.268 52.4 103.8 199.1 2.2
C 0.556 1.648 -2.988 0.541 1.615 -3.059 -183.4 -59.7 -438.3 17.9
C 0.631 0.673 -0.845 0.682 0.658 -0.831 266.4 -16.9 127.8 7.8
C 1.489 -0.356 -0.023 1.454 -0.363 -0.050 -116.8 34.7 -62.3 2.8
C 0.875 -1.202 0.834 0.909 -1.194 0.837 335.7 -3.6 -84.8 5.6
C -0.520 -1.193 1.152 -0.547 -1.212 1.194 -173.5 57.2 238.7 6.8
C -0.751 -1.035 2.753 -0.751 -1.076 2.716 17.0 -211.3 -114.3 6.4
C -0.275 0.219 3.364 -0.235 0.222 3.315 168.9 203.6 -617.4 18.8
O -1.060 1.388 2.968 -1.023 1.352 2.975 43.8 -87.3 87.5 2.7
C -1.351 -0.211 0.419 -1.322 -0.189 0.419 273.4 53.6 -67.3 4.6
C -0.819 0.670 -0.420 -0.778 0.654 -0.463 40.8 78.7 -196.9 4.4
H -0.705 -0.661 -2.780 -0.765 -0.706 -2.820 -167.2 9.0 -6.8 4.9
H 0.653 -0.962 -3.776 0.694 -0.912 -3.805 37.8 16.1 -66.2 2.1
H 0.623 -1.577 -2.145 0.626 -1.600 -2.179 -8.5 67.7 -33.4 -0.2
H 1.060 2.559 -2.689 1.017 2.513 -2.666 -23.6 -2.3 47.4 1.1
H 0.872 1.501 -4.150 0.878 1.473 -4.086 -69.0 34.2 243.2 7.1
H -0.646 1.720 -3.060 -0.546 1.779 -3.086 226.8 41.8 26.2 12.2
H 1.139 1.659 -0.628 1.098 1.646 -0.603 -84.0 -64.9 -10.2 2.0
H 2.575 -0.396 -0.265 2.514 -0.413 -0.268 -100.5 -1.2 28.7 3.0
H 1.542 -1.957 1.308 1.541 -1.906 1.356 -75.8 50.6 -9.6 1.1
H -0.962 -2.142 0.961 -0.947 -2.197 0.927 -25.7 -110.0 -17.9 3.1
H -0.196 -1.914 3.231 -0.236 -1.909 3.203 -81.6 102.5 -49.2 2.6
H -1.830 -1.154 2.885 -1.814 -1.171 2.949 9.1 -10.7 30.3 1.1
H -0.261 0.186 4.335 -0.268 0.159 4.400 -18.1 -6.4 514.7 16.9
H 0.819 0.371 3.007 0.809 0.380 3.023 -142.6 -8.4 59.5 1.2
H -1.062 1.424 2.014 -0.990 1.455 2.021 9.2 -4.5 -26.3 0.2
H -2.354 -0.165 0.566 -2.388 -0.141 0.613 -276.1 -16.4 65.9 6.0
H -1.421 1.368 -1.045 -1.416 1.364 -0.974 8.6 -55.8 88.8 3.3

Sum of the work: 151.7 kJ/mol. Energy above the relaxed shape: 152.6 kJ/mol